Bonds broken and formed, computed (isolated molecules, 298.15 K, bond dissociation enthalpies in kJ/mol, ±2 kJ/mol)

CC(C)c1coc(N)n1 + BrBr (bromine) -> CC(C)Br + Nc1nc(Br)co1: ΔH -4.8 kJ/mol
  broken: C-C in CC(C)c1coc(N)n1 458.2, Br-Br in BrBr (bromine) 192.5
  formed: C-Br in CC(C)Br 297.8, C-Br in Nc1nc(Br)co1 357.7

CC(C)c1coc(O)n1 + S (hydrogen sulfide) -> CC(C)S + Oc1ncco1: ΔH 32.9 kJ/mol
  broken: C-C in CC(C)c1coc(O)n1 460.0, S-H in S (hydrogen sulfide) 380.5
  formed: C-S in CC(C)S 308.3, C-H in Oc1ncco1 499.3

CC(C)c1coc(S)n1 + CCl (chloromethane) -> CS (methanethiol) + CC(C)c1coc(Cl)n1: ΔH 13.9 kJ/mol
  broken: S-C in CC(C)c1coc(S)n1 390.5, C-Cl in CCl (chloromethane) 349.7
  formed: S-C in CS (methanethiol) 311.1, C-Cl in CC(C)c1coc(Cl)n1 415.2